**Isomers, computed (isolated molecules, 298.15 K, ±0.2 kcal/mol)**

C10H12O3

| isomer | enthalpy above the lowest of these (kcal/mol) |
| --- | --- |
| O[C@@H](C[C@@H]1CO1)Oc1ccccc1 | 0.3 |
| O[C@@H](C[C@H]1CO1)Oc1ccccc1 | 0.0 |

C7H10FN3OS

| isomer | enthalpy above the lowest of these (kcal/mol) |
| --- | --- |
| CCO/N=C\c1nc(F)[nH]c1SC | 2.7 |
| CCO/N=C/c1nc(F)[nH]c1SC | 0.0 |

C7H12BNO3

| isomer | enthalpy above the lowest of these (kcal/mol) |
| --- | --- |
| CC(=O)N[C@@H]1C[C@H]1/C=C\B(O)O | 4.4 |
| CC(=O)N[C@@H]1C[C@H]1/C=C/B(O)O | 3.8 |
| CC(=O)N[C@@H]1C[C@@H]1/C=C/B(O)O | 3.5 |
| CC(=O)N[C@@H]1C[C@@H]1/C=C\B(O)O | 0.0 |

C9H12N2O

| isomer | enthalpy above the lowest of these (kcal/mol) |
| --- | --- |
| NC[C@@H]1O[C@@H]1c1ccc(N)cc1 | 1.1 |
| NC[C@@H]1O[C@H]1c1ccc(N)cc1 | 0.0 |

C14H25N4OPS

| isomer | enthalpy above the lowest of these (kcal/mol) |
| --- | --- |
| CN(c1nnc(P(C)C)s1)[C@@H]1CC[C@]2(O)CNCC[C@@]12C | 1.8 |
| CN(c1nnc(P(C)C)s1)[C@@H]1CC[C@@]2(O)CNCC[C@@]12C | 0.8 |
| CN(c1nnc(P(C)C)s1)[C@@H]1CC[C@@]2(O)CNCC[C@]12C | 0.7 |
| CN(c1nnc(P(C)C)s1)[C@@H]1CC[C@]2(O)CNCC[C@]12C | 0.0 |

C7H6F4O2

| isomer | enthalpy above the lowest of these (kcal/mol) |
| --- | --- |
| C=C/C=C(/CF)C(=O)OC(F)(F)F | 0.4 |
| C=C/C=C(\CF)C(=O)OC(F)(F)F | 0.0 |